Calculated conformers of CC[C@@H](C(=O)OC)c1ccccc1 (isolated molecules, atoms numbered as in the SMILES, hydrogens last, ±0.1 kcal/mol):

conformer,shape,relative energy (kcal/mol)
1,C1-C2-C3-C4 65°; C2-C3-C4-O5 35°; C3-C4-O6-C7 -176°; C2-C3-C8-C9 116°,0.00
2,C1-C2-C3-C4 177°; C2-C3-C4-O5 35°; C3-C4-O6-C7 -176°; C2-C3-C8-C9 113°,0.15
3,C1-C2-C3-C4 176°; C2-C3-C4-O5 31°; C3-C4-O6-C7 -176°; C2-C3-C8-C9 -62°,0.16
4,C1-C2-C3-C4 58°; C2-C3-C4-O5 -131°; C3-C4-O6-C7 178°; C2-C3-C8-C9 123°,1.08
5,C1-C2-C3-C4 172°; C2-C3-C4-O5 -133°; C3-C4-O6-C7 177°; C2-C3-C8-C9 127°,1.21